One bond to hydrogen stretched or pressed, computed positions (nm) and forces (kJ/mol/nm, ±9). Atoms in the order of the SMILES, hydrogens last

molecule,bond,relaxed length (nm),length (nm),"force on H, away from its neighbour (kJ/mol/nm)",energy above the relaxed shape (kJ/mol)
C=C[C@@H](N)OC/C=C/C(F)F,C7–H20,0.1084,0.1409,-4510,98.8
C#CCCC(=O)/C=C(\C)O,C1–H11,0.1062,0.0934,7153,40.2
NC(=O)NCO,C5–H10,0.1086,0.1303,-3899,52.0

## C=C[C@@H](N)OC/C=C/C(F)F

{"atoms": ["C", "C", "C", "N", "O", "C", "C", "C", "C", "F", "F", "H", "H", "H", "H", "H", "H", "H", "H", "H", "H", "H"],
 "positions": [[0.3243, -0.0539, 0.0355], [0.2369, 0.0162, 0.107], [0.1153, -0.0429, 0.1713], [0.1107, -0.0086, 0.3098], [-0.0034, 0.0047, 0.106], [-0.0226, -0.0512, -0.0225], [-0.1556, -0.0059, -0.0724], [-0.176, 0.0449, -0.1936], [-0.3112, 0.0849, -0.2397], [-0.311, 0.2153, -0.2789], [-0.3474, 0.0122, -0.3491], [0.3124, -0.1607, 0.0221], [0.4102, -0.0073, -0.0104], [0.2491, 0.1233, 0.1198], [0.1177, -0.1521, 0.1618], [0.1115, 0.092, 0.3207], [0.0253, -0.0431, 0.3513], [-0.0209, -0.1608, -0.0155], [0.0567, -0.021, -0.0914], [-0.2635, -0.021, 0.017], [-0.0953, 0.0592, -0.2644], [-0.3882, 0.0724, -0.1638]],
 "forces": [[17.0, -21.0, -25.0], [-9.0, 35.0, 12.0], [4.0, -39.0, -10.0], [3.0, 28.0, 3.0], [47.0, 1.0, 0.0], [-250.0, -54.0, 332.0], [-2892.0, -412.0, 2343.0], [-357.0, -35.0, 269.0], [-83.0, 17.0, -25.0], [18.0, 9.0, -15.0], [11.0, -3.0, -20.0], [5.0, 3.0, 4.0], [-6.0, -6.0, 3.0], [-1.0, 1.0, -2.0], [-5.0, 0.0, 1.0], [-1.0, -10.0, 1.0], [-1.0, -5.0, 1.0], [-3.0, -8.0, -5.0], [-39.0, 47.0, -54.0], [3446.0, 480.0, -2870.0], [49.0, -16.0, 50.0], [46.0, -12.0, 9.0]]}

## C#CCCC(=O)/C=C(\C)O

{"atoms": ["C", "C", "C", "C", "C", "O", "C", "C", "C", "O", "H", "H", "H", "H", "H", "H", "H", "H", "H", "H"],
 "positions": [[-0.3291, 0.3166, 0.141], [-0.2709, 0.2399, 0.0685], [-0.1978, 0.1462, -0.0165], [-0.0776, 0.0869, 0.056], [-0.0004, -0.0108, -0.0305], [-0.0345, -0.0322, -0.1456], [0.1144, -0.0728, 0.0368], [0.199, -0.1633, -0.0166], [0.1965, -0.2205, -0.1536], [0.302, -0.2142, 0.0552], [-0.3753, 0.3761, 0.1962], [-0.2642, 0.0661, -0.0487], [-0.1648, 0.1964, -0.1073], [-0.0094, 0.166, 0.0882], [-0.1091, 0.0356, 0.1471], [0.1312, -0.042, 0.1395], [0.112, -0.1828, -0.2097], [0.1924, -0.3291, -0.1464], [0.2896, -0.1948, -0.2041], [0.3021, -0.1752, 0.143]],
 "forces": [[3578.0, -4626.0, -4295.0], [-38.0, 59.0, 61.0], [-11.0, -7.0, -2.0], [-11.0, 18.0, -9.0], [6.0, 1.0, -12.0], [-2.0, -1.0, 12.0], [8.0, -14.0, -10.0], [13.0, 8.0, 45.0], [8.0, -1.0, -6.0], [-15.0, 4.0, -35.0], [-3532.0, 4560.0, 4230.0], [2.0, 4.0, 3.0], [5.0, 2.0, 6.0], [2.0, -3.0, 2.0], [-4.0, -6.0, 6.0], [0.0, 1.0, -2.0], [0.0, 0.0, -1.0], [-6.0, -6.0, 1.0], [-2.0, 2.0, -2.0], [-4.0, 4.0, 11.0]]}

## NC(=O)NCO

{"atoms": ["N", "C", "O", "N", "C", "O", "H", "H", "H", "H", "H", "H"],
 "positions": [[-0.1955, -0.0557, 0.0573], [-0.0626, -0.0208, 0.0607], [0.0101, -0.0462, 0.1551], [-0.0169, 0.043, -0.0525], [0.1261, 0.0624, -0.0606], [0.1992, -0.0574, -0.0647], [-0.2573, 0.0017, 0.0029], [-0.2314, -0.0853, 0.1463], [-0.0629, 0.0174, -0.1384], [0.1519, 0.1266, -0.171], [0.1557, 0.123, 0.0248], [0.188, -0.0977, 0.022]],
 "forces": [[17.0, 10.0, -8.0], [12.0, -17.0, 16.0], [19.0, -2.0, 33.0], [59.0, 50.0, -256.0], [713.0, 1513.0, -2842.0], [-63.0, 238.0, -215.0], [-6.0, 9.0, -6.0], [-3.0, -4.0, 6.0], [16.0, 19.0, 41.0], [-784.0, -1910.0, 3307.0], [48.0, 86.0, -153.0], [-30.0, 7.0, 78.0]]}